## Bond lengths and angles (calculated, isolated molecules, atoms numbered as in the SMILES, hydrogens last)

### CC(=O)N(/C=N/O)c1cc(CO)n(C#Cc2nnns2)n1

bond: length (Å)
C1-C2: 1.502
C2=O3: 1.209
C2-N4: 1.405
N4-C5: 1.394
C5=N6: 1.273
N6-O7: 1.406
N4-C8: 1.404
C8:C9: 1.418
C9:C10: 1.366
C10-C11: 1.490
C11-O12: 1.417
C10:N13: 1.377
N13-C14: 1.342
C14#C15: 1.205
C15-C16: 1.410
C16:N17: 1.318
N17:N18: 1.351
N18:N19: 1.279
N19:S20: 1.677
N13:N21: 1.363
N21:C8: 1.318
S20:C16: 1.703
C1-H22: 1.088
C1-H23: 1.088
C1-H24: 1.084
C5-H25: 1.081
O7-H26: 0.959
C9-H27: 1.075
C11-H28: 1.091
C11-H29: 1.089
O12-H30: 0.960

angle: value (degrees)
C1-C2-O3: 123.1
C1-C2-N4: 116.7
O3-C2-N4: 120.2
C2-N4-C5: 117.9
C2-N4-C8: 123.0
C5-N4-C8: 119.1
N4-C5-N6: 120.0
C5-N6-O7: 109.1
N4-C8-C9: 127.0
N4-C8-N21: 120.2
C9-C8-N21: 112.7
C8-C9-C10: 104.9
C9-C10-C11: 132.2
C9-C10-N13: 105.9

### CC(=O)N(/C=N\O)c1cc(CO)n(C#Cc2nnns2)n1

bond: length (Å)
C1-C2: 1.503
C2=O3: 1.209
C2-N4: 1.402
N4-C5: 1.412
C5=N6: 1.273
N6-O7: 1.392
N4-C8: 1.399
C8:C9: 1.424
C9:C10: 1.364
C10-C11: 1.494
C11-O12: 1.415
C10:N13: 1.376
N13-C14: 1.335
C14#C15: 1.208
C15-C16: 1.408
C16:N17: 1.320
N17:N18: 1.351
N18:N19: 1.277
N19:S20: 1.680
N13:N21: 1.369
N21:C8: 1.321
S20:C16: 1.701
C1-H22: 1.086
C1-H23: 1.086
C1-H24: 1.087
C5-H25: 1.080
O7-H26: 0.960
C9-H27: 1.072
C11-H28: 1.087
C11-H29: 1.093
O12-H30: 0.960

angle: value (degrees)
C1-C2-O3: 121.9
C1-C2-N4: 117.4
O3-C2-N4: 120.6
C2-N4-C5: 123.8
C2-N4-C8: 121.1
C5-N4-C8: 115.1
N4-C5-N6: 126.6
C5-N6-O7: 112.5
N4-C8-C9: 129.6
N4-C8-N21: 117.6
C9-C8-N21: 112.8
C8-C9-C10: 104.7
C9-C10-C11: 132.1
C9-C10-N13: 106.3